Calculated geometry of CN[C@@]1(CCO)CC[C@](Cl)(NC(=O)[C@@H]2CCC[C@H]2C)SC1, C15H27ClN2O2S (isolated molecules, Å, at the energy minimum)

48
C15H27ClN2O2S
C -0.380 3.457 3.813
N 0.789 3.576 2.944
C 0.909 2.625 1.816
C 2.136 3.067 1.004
C 2.020 4.420 0.317
O 1.851 5.498 1.215
C 1.104 1.187 2.323
C 1.125 0.116 1.241
C -0.111 0.073 0.347
Cl -1.545 -0.366 1.424
N 0.088 -0.952 -0.621
C -0.816 -1.293 -1.609
O -1.760 -0.592 -1.896
C -0.543 -2.627 -2.265
C -0.781 -2.622 -3.784
C -1.410 -3.997 -4.117
C -1.390 -4.782 -2.801
C -1.504 -3.704 -1.728
C -1.201 -4.171 -0.317
S -0.407 1.657 -0.469
C -0.382 2.697 1.004
H -0.207 4.070 4.695
H -1.261 3.850 3.311
H -0.599 2.438 4.144
H 1.628 3.487 3.506
H 2.996 3.083 1.682
H 2.345 2.325 0.234
H 1.205 4.392 -0.415
H 2.936 4.608 -0.243
H 1.316 5.151 1.946
H 0.309 0.946 3.030
H 2.050 1.139 2.870
H 1.225 -0.865 1.713
H 1.979 0.256 0.576
H 0.727 -1.678 -0.340
H 0.480 -2.947 -2.043
H -1.461 -1.810 -4.033
H 0.149 -2.453 -4.323
H -0.878 -4.513 -4.913
H -2.438 -3.862 -4.451
H -0.435 -5.302 -2.680
H -2.182 -5.527 -2.734
H -2.513 -3.280 -1.766
H -1.879 -4.969 -0.018
H -1.306 -3.360 0.406
H -0.182 -4.560 -0.254
H -1.234 2.406 1.617
H -0.560 3.710 0.643

Rotational constants (GHz): 0.646, 0.122, 0.112